## Conformers (computed, isolated molecules, atoms numbered as in the SMILES, hydrogens last, from a machine-learned potential, ±0.004 eV)

### C#Cc1ccc(CCO)nc1

conformer	shape	energy above the lowest (eV)
1	C5-C6-C7-C8 -148°; C6-C7-C8-O9 -70°; C7-C8-O9-H19 57°; hydrogen bond O9-H···N10 2.04 Å	0.000
2	C5-C6-C7-C8 -105°; C6-C7-C8-O9 65°; C7-C8-O9-H19 -69°	0.083

### CN(CC(=O)O)[C@@]1(C(=O)Oc2ncc[nH]2)CCC[C@@H]2CCCC[C@@H]21

conformer	shape	energy above the lowest (eV)
1	C1-N2-C3-C4 85°; N2-C3-C4-O5 -165°; C3-C4-O6-H30 -3°; C1-N2-C7-C8 83°; N2-C7-C8-O9 116°; N2 on C7 axial; C8 on C7 equatorial; C20 on C19 equatorial; C23 on C24 axial; C18 on C19 axial; C7 on C24 equatorial; hydrogen bond O6-H···N2 1.93 Å; hydrogen bond N15-H···O9 2.05 Å	0.000
2	C1-N2-C3-C4 -65°; N2-C3-C4-O5 -1°; C3-C4-O6-H30 -179°; C1-N2-C7-C8 73°; N2-C7-C8-O9 107°; N2 on C7 axial; C8 on C7 equatorial; C20 on C19 equatorial; C23 on C24 axial; C18 on C19 axial; C7 on C24 equatorial; hydrogen bond N15-H···O9 2.03 Å	0.022
3	C1-N2-C3-C4 78°; N2-C3-C4-O5 7°; C3-C4-O6-H30 -178°; C1-N2-C7-C8 73°; N2-C7-C8-O9 -75°; N2 on C7 axial; C8 on C7 equatorial; C20 on C19 equatorial; C23 on C24 axial; C18 on C19 axial; C7 on C24 equatorial; hydrogen bond N15-H···O9 2.03 Å	0.087
4	C1-N2-C3-C4 75°; N2-C3-C4-O5 -146°; C3-C4-O6-H30 177°; C1-N2-C7-C8 76°; N2-C7-C8-O9 -57°; N2 on C7 axial; C8 on C7 equatorial; C20 on C19 equatorial; C23 on C24 axial; C18 on C19 axial; C7 on C24 equatorial; hydrogen bond N15-H···O9 2.03 Å	0.133
5	C1-N2-C3-C4 -74°; N2-C3-C4-O5 -8°; C3-C4-O6-H30 179°; C1-N2-C7-C8 -49°; N2-C7-C8-O9 120°; hydrogen bond N15-H···O9 2.04 Å	0.315

### CN(CC(=O)O)[C@@]1(C(=O)Oc2ncc[nH]2)CCC[C@H]2CCCC[C@@H]21

conformer	shape	energy above the lowest (eV)
1	C1-N2-C3-C4 -119°; N2-C3-C4-O5 -159°; C3-C4-O6-H30 -14°; C1-N2-C7-C8 -177°; N2-C7-C8-O9 120°; hydrogen bond O6-H···N2 1.93 Å; hydrogen bond N15-H···O5 2.11 Å	0.000
2	C1-N2-C3-C4 -84°; N2-C3-C4-O5 157°; C3-C4-O6-H30 2°; C1-N2-C7-C8 163°; N2-C7-C8-O9 -36°; hydrogen bond O6-H···N2 2.00 Å; hydrogen bond N15-H···O9 2.05 Å	0.048
3	C1-N2-C3-C4 -89°; N2-C3-C4-O5 90°; C3-C4-O6-H30 176°; C1-N2-C7-C8 -65°; N2-C7-C8-O9 152°; hydrogen bond N15-H···O9 2.03 Å	0.058
4	C1-N2-C3-C4 57°; N2-C3-C4-O5 -11°; C3-C4-O6-H30 177°; C1-N2-C7-C8 164°; N2-C7-C8-O9 133°; hydrogen bond N15-H···O9 2.02 Å	0.133
5	C1-N2-C3-C4 69°; N2-C3-C4-O5 136°; C3-C4-O6-H30 -178°; C1-N2-C7-C8 165°; N2-C7-C8-O9 134°; hydrogen bond N15-H···O9 2.03 Å	0.181

### FCSc1nsc(/C=C/COc2ccc3nnncc3c2)c1S

conformer	shape	energy above the lowest (eV)
1	F1-C2-S3-C4 81°; C2-S3-C4-N5 8°; S6-C7-C8-C9 13°; C8-C9-C10-O11 -125°; C9-C10-O11-C12 -178°	0.000
2	F1-C2-S3-C4 80°; C2-S3-C4-N5 13°; S6-C7-C8-C9 151°; C8-C9-C10-O11 -7°; C9-C10-O11-C12 -80°	0.025
3	F1-C2-S3-C4 -80°; C2-S3-C4-N5 -13°; S6-C7-C8-C9 -155°; C8-C9-C10-O11 3°; C9-C10-O11-C12 179°	0.040
4	F1-C2-S3-C4 81°; C2-S3-C4-N5 8°; S6-C7-C8-C9 8°; C8-C9-C10-O11 118°; C9-C10-O11-C12 79°	0.043
5	F1-C2-S3-C4 81°; C2-S3-C4-N5 17°; S6-C7-C8-C9 176°; C8-C9-C10-O11 7°; C9-C10-O11-C12 80°	0.044

### FCSc1nsc(/C=C\COc2ccc3nnncc3c2)c1S

conformer	shape	energy above the lowest (eV)
1	F1-C2-S3-C4 -80°; C2-S3-C4-N5 -13°; S6-C7-C8-C9 124°; C8-C9-C10-O11 -135°; C9-C10-O11-C12 76°	0.000
2	F1-C2-S3-C4 -77°; C2-S3-C4-N5 -9°; S6-C7-C8-C9 124°; C8-C9-C10-O11 -31°; C9-C10-O11-C12 153°	0.022
3	F1-C2-S3-C4 -77°; C2-S3-C4-N5 -18°; S6-C7-C8-C9 122°; C8-C9-C10-O11 -30°; C9-C10-O11-C12 157°	0.048
4	F1-C2-S3-C4 -80°; C2-S3-C4-N5 -6°; S6-C7-C8-C9 67°; C8-C9-C10-O11 34°; C9-C10-O11-C12 -158°	0.115
5	F1-C2-S3-C4 -176°; C2-S3-C4-N5 -3°; S6-C7-C8-C9 124°; C8-C9-C10-O11 -133°; C9-C10-O11-C12 76°	0.133

### CC[C@@H]1CCC[C@@H](Cl)CO1

conformer	shape	energy above the lowest (eV)
1	C1-C2-C3-C4 -172°	0.000
2	C1-C2-C3-C4 -179°	0.003
3	C1-C2-C3-C4 -72°	0.025
4	C1-C2-C3-C4 61°	0.041
5	C1-C2-C3-C4 70°	0.052